Vibrations, calculated (isolated molecules, harmonic)

C[S@](=O)[C@@H](Cc1ccc(Cl)cc1)C(=O)O, C10H11ClO3S:

Harmonic vibrations (cm^-1): 38, 55, 61, 104, 136, 140, 182, 188, 212, 260, 284, 309, 334, 360, 372, 400, 419, 428, 496, 522, 618, 643, 658, 677, 698, 739, 789, 822, 836, 854, 877, 893, 961, 969, 981, 997, 999, 1037, 1048, 1062, 1121, 1125, 1201, 1202, 1219, 1242, 1253, 1314, 1327, 1343, 1347, 1381, 1442, 1454, 1470, 1479, 1483, 1532, 1618, 1646, 1821, 3042, 3053, 3062, 3114, 3156, 3174, 3176, 3203, 3212, 3216, 3297
Zero-point energy: 515 kJ/mol
Entropy at 298.15 K (vibrations below 60 cm^-1 counted as 60): 504.6 J/(mol K)
Rotational constants (GHz): 0.958, 0.266, 0.247

C[C@]1(NC(=O)N[C@H]2C[C@H](CCO)C[C@@]2(F)Cl)C[C@@H](CN)[C@H]1Br, C14H24BrClFN3O2:

Harmonic vibrations (cm^-1): 11, 16, 23, 40, 44, 59, 79, 90, 97, 117, 130, 155, 173, 184, 198, 201, 216, 232, 255, 258, 266, 269, 285, 301, 326, 354, 369, 382, 408, 418, 433, 459, 475, 504, 525, 530, 550, 584, 615, 646, 684, 688, 764, 783, 792, 813, 847, 854, 865, 876, 930, 944, 944, 958, 967, 994, 1010, 1015, 1036, 1048, 1057, 1075, 1095, 1098, 1106, 1128, 1154, 1157, 1168, 1170, 1179, 1186, 1199, 1216, 1224, 1227, 1242, 1244, 1259, 1280, 1289, 1294, 1302, 1309, 1320, 1329, 1334, 1348, 1368, 1372, 1381, 1388, 1406, 1407, 1424, 1434, 1482, 1484, 1487, 1491, 1501, 1510, 1513, 1519, 1527, 1559, 1664, 1754, 3003, 3009, 3030, 3038, 3041, 3051, 3061, 3064, 3069, 3079, 3082, 3090, 3099, 3114, 3119, 3132, 3136, 3144, 3144, 3498, 3576, 3584, 3614, 3842
Zero-point energy: 1013 kJ/mol
Entropy at 298.15 K (vibrations below 60 cm^-1 counted as 60): 692.8 J/(mol K)
Rotational constants (GHz): 0.499, 0.081, 0.077

C[C@]1(NC(=O)N[C@@H]2C[C@H](CCO)C[C@@]2(F)Cl)C[C@H](CN)[C@H]1Br, C14H24BrClFN3O2:

Harmonic vibrations (cm^-1): 14, 22, 34, 44, 53, 72, 88, 97, 109, 116, 136, 137, 176, 186, 196, 210, 229, 240, 260, 264, 271, 301, 324, 341, 353, 363, 378, 379, 382, 388, 402, 441, 483, 496, 538, 555, 568, 604, 651, 675, 706, 727, 753, 784, 791, 813, 851, 861, 879, 883, 890, 918, 920, 930, 988, 994, 996, 1007, 1023, 1048, 1063, 1082, 1086, 1106, 1116, 1120, 1131, 1147, 1151, 1170, 1179, 1195, 1202, 1204, 1212, 1235, 1259, 1265, 1267, 1268, 1276, 1281, 1306, 1327, 1330, 1342, 1355, 1364, 1367, 1369, 1382, 1395, 1404, 1406, 1413, 1460, 1478, 1488, 1490, 1492, 1498, 1501, 1508, 1526, 1536, 1562, 1668, 1742, 3020, 3027, 3031, 3035, 3060, 3065, 3065, 3070, 3080, 3082, 3084, 3088, 3095, 3103, 3112, 3133, 3136, 3146, 3160, 3495, 3509, 3576, 3626, 3837
Zero-point energy: 1015 kJ/mol
Entropy at 298.15 K (vibrations below 60 cm^-1 counted as 60): 682.9 J/(mol K)
Rotational constants (GHz): 0.345, 0.130, 0.115

O=[N+]([O-])C#CCCO, C4H5NO3:

Harmonic vibrations (cm^-1): 21, 60, 109, 141, 205, 335, 342, 380, 471, 578, 598, 740, 816, 863, 940, 1066, 1098, 1123, 1207, 1252, 1356, 1380, 1396, 1424, 1465, 1517, 1574, 2318, 3036, 3058, 3108, 3122, 3823
Zero-point energy: 245 kJ/mol
Entropy at 298.15 K (vibrations below 60 cm^-1 counted as 60): 386.5 J/(mol K)
Rotational constants (GHz): 5.146, 0.901, 0.787